Electron affinities of radicals, calculated (gas phase, 298.15 K, ±0.6 kcal/mol)

| radical | anion | electron affinity (kcal/mol) |
| --- | --- | --- |
| [CH2]C(=O)Oc1cccnc1N(C)C | [CH2-]C(=O)Oc1cccnc1N(C)C | 53.5 |